Bond dissociation enthalpy by substituent, calculated (isolated molecules, 298.15 K, ±0.02 eV)

substituent: molecule; product; bond dissociation enthalpy (eV)
carboxymethyl: O=C(O)CCO[SiH2]CF; O=C(O)C[CH]O[SiH2]CF + [H]; 4.188
H: CO[SiH2]CF; [CH2]O[SiH2]CF + [H]; 4.223
4-methoxyphenyl: COc1ccc(CO[SiH2]CF)cc1; COc1ccc([CH]O[SiH2]CF)cc1 + [H]; 3.695
amino: NCO[SiH2]CF; N[CH]O[SiH2]CF + [H]; 4.112
cyano: N#CCO[SiH2]CF; N#C[CH]O[SiH2]CF + [H]; 3.806
methylsulfonyl: CS(=O)(=O)CO[SiH2]CF; CS(=O)(=O)[CH]O[SiH2]CF + [H]; 4.151

chloro: O=[N+]([O-])c1ncccc1Cl; O=[N+]([O-])c1ncc[c]c1Cl + [H]; 4.975
fluoro: O=[N+]([O-])c1ncccc1F; O=[N+]([O-])c1ncc[c]c1F + [H]; 5.013
methoxycarbonyl: COC(=O)c1cccnc1[N+](=O)[O-]; COC(=O)c1[c]ccnc1[N+](=O)[O-] + [H]; 4.990
dimethylamino: CN(C)c1cccnc1[N+](=O)[O-]; CN(C)c1[c]ccnc1[N+](=O)[O-] + [H]; 4.861
bromo: O=[N+]([O-])c1ncccc1Br; O=[N+]([O-])c1ncc[c]c1Br + [H]; 4.953
H: O=[N+]([O-])c1ccccn1; O=[N+]([O-])c1c[c]ccn1 + [H]; 4.908
ethynyl: C#Cc1cccnc1[N+](=O)[O-]; C#Cc1[c]ccnc1[N+](=O)[O-] + [H]; 4.958
isopropyl: CC(C)c1cccnc1[N+](=O)[O-]; CC(C)c1[c]ccnc1[N+](=O)[O-] + [H]; 4.860

propargyl: C#CCCC(Br)C(F)F; C#CCC[CH]C(F)F + [Br]; 3.058
4-pyridyl: FC(F)C(Br)Cc1ccncc1; FC(F)[CH]Cc1ccncc1 + [Br]; 3.033
4-fluorophenyl: Fc1ccc(CC(Br)C(F)F)cc1; Fc1ccc(C[CH]C(F)F)cc1 + [Br]; 3.042
H: CC(Br)C(F)F; C[CH]C(F)F + [Br]; 3.018
mercapto: FC(F)C(Br)CS; FC(F)[CH]CS + [Br]; 2.987
methyl: CCC(Br)C(F)F; CC[CH]C(F)F + [Br]; 3.040
cyanomethyl: N#CCCC(Br)C(F)F; N#CCC[CH]C(F)F + [Br]; 3.064
formyl: O=CCC(Br)C(F)F; O=CC[CH]C(F)F + [Br]; 2.977